**Calculated vibrations of C[C@H]1Cc2c(C#N)ncnc2S1, C8H7N3S (isolated molecules, harmonic)**

Vibrational wavenumbers, cm⁻¹: 76, 79, 122, 177, 244, 262, 310, 342, 372, 380, 443, 467, 519, 543, 604, 639, 644, 721, 782, 847, 888, 893, 943, 986, 1024, 1093, 1103, 1140, 1199, 1226, 1248, 1257, 1303, 1328, 1349, 1380, 1419, 1459, 1477, 1497, 1501, 1584, 1605, 2286, 3035, 3042, 3096, 3101, 3115, 3133, 3204
Zero-point energy: 367.8 kJ/mol
Entropy at 298.15 K (vibrations below 60 cm^-1 counted as 60): 416.0 J/(mol K)
Rotational constants (GHz): 1.295, 0.750, 0.516